**Geometry, calculated (gas phase, Å, at the energy minimum)**

16
C4H7NO4
H -1.641 1.162 -0.762
C 0.501 0.037 1.914
H 0.903 0.481 3.680
H -1.482 -1.985 -2.392
H -0.578 2.487 -1.283
O 1.327 -0.025 2.975
O -1.054 -1.157 -2.169
H -1.025 1.195 -2.433
C 1.048 -0.751 0.751
O 0.381 0.745 -0.959
H 2.087 -0.459 0.593
O -0.540 0.637 1.927
N -0.409 -1.486 -0.965
H 1.032 -1.808 1.006
C -0.802 1.431 -1.398
C 0.251 -0.504 -0.484

Structure: CO/C(CC(=O)O)=N\O

16
C4H8FNO2
H -1.097 1.404 -1.096
C -0.640 1.182 -0.135
O 1.418 0.157 0.461
H 2.697 -1.057 -0.632
F -2.567 1.920 1.020
C 0.309 0.039 -0.287
H 3.152 -0.668 1.051
H -1.079 -1.728 -2.213
H 1.860 -1.855 0.708
H -1.300 0.597 1.839
O -1.098 -0.929 -1.684
C -1.725 0.830 0.864
H -0.087 2.049 0.217
C 2.337 -0.932 0.387
H -2.321 -0.009 0.510
N 0.142 -1.003 -1.008

Structure: CO/C(CCF)=N/O

16
C4H8FNO2
C 1.433 0.232 1.504
C -1.010 0.365 -1.173
N -1.279 -0.789 0.885
H 1.579 -0.814 1.248
O 0.445 0.820 0.646
C 0.129 0.201 -2.151
H -0.203 0.400 -3.169
H 2.344 0.791 1.314
H 0.959 0.858 -1.899
H 1.143 0.317 2.545
H -1.350 1.403 -1.226
H -1.476 -1.571 2.555
C -0.595 0.070 0.233
F 0.600 -1.104 -2.109
O -0.875 -0.898 2.231
H -1.844 -0.282 -1.433

Structure: CO/C(CCF)=N\O

21
C5H12N2O2
H 0.530 -0.006 -1.752
N -1.948 -0.350 -0.202
H 2.621 -2.197 0.218
H 1.774 -1.899 1.741
H 2.834 -0.648 1.058
C -2.482 2.194 -0.380
C 1.397 -0.367 -1.203
H 0.048 -0.372 1.845
H 0.853 0.979 1.023
H -2.455 3.278 -0.372
O -1.651 -1.713 -0.056
C 2.114 -1.441 0.814
H 1.880 -1.143 -1.792
C 0.261 0.069 0.869
H -0.673 -1.781 -0.044
O -1.224 1.778 0.151
N 0.973 -0.927 0.073
H -2.611 1.816 -1.392
H 2.101 0.465 -1.068
H -3.297 1.822 0.237
C -1.046 0.443 0.231

Structure: CO/C(CN(C)C)=N/O

21
C5H12N2O2
C -0.726 1.518 -1.690
H 1.080 -1.757 -0.351
C 1.437 0.809 1.747
H 1.217 0.297 2.695
H -0.936 1.013 0.923
C -0.553 0.012 0.714
H -0.874 -0.645 1.533
H 0.223 1.665 -1.181
H 1.018 1.814 1.793
H 2.566 -1.124 0.367
H -2.134 -1.365 -2.341
O -2.334 -2.058 -1.694
O -1.064 0.131 -1.718
H 2.518 0.891 1.646
N -1.789 -1.643 -0.484
C -1.178 -0.521 -0.533
C 1.491 -1.224 0.503
H -1.515 2.092 -1.205
H -0.648 1.821 -2.728
N 0.897 0.101 0.600
H 1.304 -1.826 1.405

Structure: CO/C(CN(C)C)=N\O

17
C4H9NO2S
H -2.302 0.440 -0.508
C -1.512 -0.156 -0.057
H -0.613 -1.936 2.117
H 1.214 -2.377 -0.970
C 1.146 1.946 -1.490
H -1.721 -1.212 -0.200
O -0.102 1.520 -0.948
C -0.215 0.208 -0.693
N 0.752 -0.575 -0.989
H 1.958 1.705 -0.807
S -1.545 0.252 1.707
H -0.237 -0.748 3.383
C -0.310 -0.910 2.310
H 1.055 3.019 -1.615
O 0.440 -1.913 -0.646
H 0.658 -0.722 1.851
H 1.333 1.460 -2.446

Structure: CO/C(CSC)=N/O